## Calculated enthalpies of isomers (gas phase, 298.15 K)

### C10H16N2O3S (±0.7 kcal/mol)

isomer: relative enthalpy (kcal/mol)
CC(=O)N[C@@H]1C[C@H](S(C)(=O)=O)CC[C@@H]1C#N: 0.0
CC(=O)N[C@@]1(C(=O)N[C@@H]2CS2)CCCOC1: 6.8

### C8H15FO (±0.2 kcal/mol)

OC[C@H]1CC[C@H](CF)CC1: 0.0
OC[C@H]1CC[C@@H](CF)CC1: 1.9

### C7H9ClO4 (±0.2 kcal/mol)

CC(=O)O[C@@H]1C(=O)OC[C@H]1CCl: 0.0
CC(=O)O[C@@H]1C(=O)OC[C@@H]1CCl: 0.7

### C12H11N5O3 (±0.3 kcal/mol)

O=C(O)Nc1cc(NO)nc(/C=C/c2cccnc2)n1: 0.0
O=C(O)Nc1cc(NO)nc(/C=C\c2cccnc2)n1: 4.8

### C17H32O (±0.8 kcal/mol)

CC(C)(C)[C@@]12CCCCC[C@@H]1[C@@H](CCO)CCC2: 0.0
CCO[C@@]12CCC[C@H]1CCCCC[C@@H]2C(C)(C)C: 4.7

### C5H11O6P (±0.5 kcal/mol)

COC(=O)C[C@@H](C)OP(=O)(O)O: 0.0
CC(=O)C[C@@H](CO)OP(=O)(O)O: 9.2
CC(=O)C[C@@H](O)COP(=O)(O)O: 9.2
COP(=O)(OC)OCCC(=O)O: 21.7
COP(=O)(OC)OCOC(C)=O: 28.2
COC(=O)COP(=O)(OC)OC: 35.0

### C8H14O (±0.19 kcal/mol)

CCC/C=C/C(=O)CC: 0.0
CCC/C=C\C(=O)CC: 1.7

### C5H6N2O3 (±0.2 kcal/mol)

NC(=O)/C=C/C=C/[N+](=O)[O-]: 0.0
NC(=O)/C=C\C=C\[N+](=O)[O-]: 2.0
NC(=O)/C=C/C=C\[N+](=O)[O-]: 3.5
NC(=O)/C=C\C=C/[N+](=O)[O-]: 3.5